Computed proton affinities (gas phase, 298.15 K, machine-learned potential, ±2 kJ/mol)

c1[nH]nc2c1CCCC2

ion formed,atom,proton affinity (kJ/mol)
c1[nH][nH+]c2c1CCCC2,N,934

CCC1CC2(Cc3ccc4[nH]cnc4c3CN)CCCCC12

ion formed,atom,proton affinity (kJ/mol)
CCC1CC2(Cc3ccc4[nH]c[nH+]c4c3CN)CCCCC12,N,1004
CCC1CC2(Cc3ccc4[nH]cnc4c3C[NH3+])CCCCC12,N,1001

COC(=O)c1cc(C(C)=O)c(Cl)o1

ion formed,atom,proton affinity (kJ/mol)
COC(=O)c1cc(C(C)=[OH+])c(Cl)o1,O,848
COC(=[OH+])c1cc(C(C)=O)c(Cl)o1,O,839
C[OH+]C(=O)c1cc(C(C)=O)c(Cl)o1,O,747

COC(=O)C1COC(C2CC2)C1

ion formed,atom,proton affinity (kJ/mol)
COC(=O)C1C[OH+]C(C2CC2)C1,O,882
COC(=[OH+])C1COC(C2CC2)C1,O,880

COc1cccc(OCO)c1

ion formed,atom,proton affinity (kJ/mol)
COc1cccc([OH+]CO)c1,O,802
C[OH+]c1cccc(OCO)c1,O,796
COc1cccc(OC[OH2+])c1,O,788

CBC=O

ion formed,atom,proton affinity (kJ/mol)
CBC=[OH+],O,782

C#Cc1cccc(C(=O)NCC=C)c1

ion formed,atom,proton affinity (kJ/mol)
C#Cc1cccc(C(=[OH+])NCC=C)c1,O,908

C=CC(CCO)CC(C=C)c1ccc(C)cc1

ion formed,atom,proton affinity (kJ/mol)
C=CC(CC[OH2+])CC(C=C)c1ccc(C)cc1,O,852

C=C(C)c1ncccc1[N+](=O)[O-]

ion formed,atom,proton affinity (kJ/mol)
C=C(C)c1[nH+]cccc1[N+](=O)[O-],N,896

CC(C)c1cccc(C(=O)CC=O)c1

ion formed,atom,proton affinity (kJ/mol)
CC(C)c1cccc(C(=[OH+])CC=O)c1,O,889

CN(C)C(=O)C[SiH3]

ion formed,atom,proton affinity (kJ/mol)
CN(C)C(=[OH+])C[SiH3],O,919

CC(=O)NC1CCNC(=O)C1

ion formed,atom,proton affinity (kJ/mol)
CC(=O)NC1CCNC(=[OH+])C1,O,932
CC(=[OH+])NC1CCNC(=O)C1,O,889